Bonds broken and formed (computed, gas phase, 298.15 K, bond dissociation enthalpies in kJ/mol, ±2 kJ/mol)

CSc1ccncc1 + ClCl -> Cl + ClCSc1ccncc1; broken H-C in CSc1ccncc1 396.7, Cl-Cl in ClCl 242.0; formed H-Cl in Cl 431.1, C-Cl in ClCSc1ccncc1 309.4; ΔH 638.7 - 740.5 = -101.8 kJ/mol

Cc1ccnc(-c2ccccc2)c1 + ClCl -> Cl + ClCc1ccnc(-c2ccccc2)c1; broken H-C in Cc1ccnc(-c2ccccc2)c1 380.2, Cl-Cl in ClCl 242.0; formed H-Cl in Cl 431.1, C-Cl in ClCc1ccnc(-c2ccccc2)c1 300.2; ΔH 622.2 - 731.3 = -109.1 kJ/mol